Calculated positions (bohr), relaxed molecules. Atoms in no particular order

23
C10H12Si
C 0.248 -1.571 4.127
H 3.808 2.500 -2.514
C 2.033 0.192 0.307
C -5.125 -0.077 -0.400
Si 5.465 -1.782 -3.194
H -5.154 -0.812 -2.326
H 4.213 -0.978 3.525
H 7.676 -1.016 -4.719
H 3.440 -2.657 -4.901
C -6.609 4.742 -0.455
C 2.334 -0.806 2.732
H 5.821 1.597 -0.034
H 0.504 -2.333 6.004
C 4.288 0.943 -1.249
H -6.467 -1.196 0.692
C -2.507 -0.365 0.709
H -3.795 -1.945 4.211
H -0.667 1.178 -2.550
C -5.960 2.561 -0.437
C -2.171 -1.355 3.119
H -7.182 6.665 -0.464
C -0.400 0.393 -0.677
H 6.205 -3.881 -1.512

Bonds of each atom but hydrogen, with their lengths:
C1: C11 2.623, H13 2.042, C20 2.630
C3: C11 2.640, C14 2.841, C22 2.632
C4: H6 2.062, H15 2.060, C16 2.858, C19 2.767
Si5: H8 2.793, H9 2.789, C14 3.549, H23 2.790
C10: C19 2.276, H21 2.007
C11: C1 2.623, C3 2.640, H7 2.047
C14: H2 2.063, C3 2.841, Si5 3.549, H12 2.063
C16: C4 2.858, C20 2.627, C22 2.633
C19: C4 2.767, C10 2.276
C20: C1 2.630, C16 2.627, H17 2.044
C22: C3 2.632, C16 2.633, H18 2.048

Triple bond: C10#C19
Aromatic bonds: C1:C11, C1:C20, C3:C11, C3:C22, C16:C20, C16:C22

SMILES: C#CCc1cccc(C[SiH3])c1

Atoms in the order of the SMILES: C10, C19, C4, C16, C20, C1, C11, C3, C14, Si5, C22


23
C5H12N2O2SSi
H -2.250 -4.456 -2.578
S -3.482 -2.553 2.755
Si -0.691 -0.060 -2.386
H 1.486 1.785 -6.067
C 1.846 1.737 -4.036
C -0.814 -0.910 2.811
C 2.535 0.711 5.665
H 1.046 -4.323 -3.096
H -0.572 -1.360 6.613
C -3.785 1.539 -2.784
H -4.283 1.599 -4.786
H -3.706 3.479 -2.093
H 4.576 1.533 8.400
H 1.943 3.687 -3.374
N 0.330 0.111 0.806
H -5.276 0.548 -1.770
C -0.747 -3.389 -3.490
H 1.952 1.050 1.226
O 3.024 0.612 8.155
O 3.880 1.784 4.156
N 0.349 -0.557 5.154
H -1.054 -3.438 -5.529
H 3.694 0.870 -3.751

Bonds of each atom but hydrogen, with their lengths:
S2: C6 3.134
Si3: C5 3.520, C10 3.505, N15 3.356, C17 3.508
C5: Si3 3.520, H4 2.063, H14 2.062, H23 2.061
C6: S2 3.134, N15 2.524, N21 2.639
C7: O19 2.539, O20 2.289, N21 2.578
C10: Si3 3.505, H11 2.064, H12 2.061, H16 2.058
N15: Si3 3.356, C6 2.524, H18 1.921
C17: H1 2.057, Si3 3.508, H8 2.060, H22 2.063
O19: C7 2.539, H13 1.821
O20: C7 2.289
N21: C6 2.639, C7 2.578, H9 1.903

Double bonds: S2=C6, C7=O20

SMILES: C[Si](C)(C)NC(=S)NC(=O)O

Atoms in the order of the SMILES: C10, Si3, C5, C17, N15, C6, S2, N21, C7, O20, O19


24
C11H11ClO
C 3.477 0.853 -0.128
O -0.500 -0.374 1.878
C 1.833 -0.930 0.876
H 8.245 -3.091 -1.843
C 2.483 -3.479 0.926
C -5.230 1.117 -2.452
Cl -0.025 4.188 3.861
C -4.259 1.963 2.070
H -4.989 3.884 1.974
H 1.163 -4.814 1.727
C -1.447 2.050 1.604
C -4.848 1.859 -4.571
C 6.451 -2.489 -1.082
C 5.784 0.046 -1.110
H 7.066 1.433 -1.886
C -5.613 0.274 0.151
H -7.631 0.264 0.572
H -4.940 -1.663 0.340
H -4.536 2.484 -6.453
C 4.786 -4.250 -0.051
H -4.580 1.246 3.973
H -0.996 2.824 -0.246
H 3.026 2.840 -0.114
H 5.280 -6.231 -0.015

Bonds of each atom but hydrogen, with their lengths:
C1: C3 2.625, C14 2.634, H23 2.038
O2: C3 2.599, C11 2.617
C3: C1 2.625, O2 2.599, C5 2.631
C5: C3 2.631, H10 2.041, C20 2.618
C6: C12 2.277, C16 2.763
Cl7: C11 3.419
C8: H9 2.057, C11 2.852, C16 2.893, H21 2.059
C11: O2 2.617, Cl7 3.419, C8 2.852, H22 2.055
C12: C6 2.277, H19 2.007
C13: H4 2.040, C14 2.621, C20 2.634
C14: C1 2.634, C13 2.621, H15 2.042
C16: C6 2.763, C8 2.893, H17 2.061, H18 2.059
C20: C5 2.618, C13 2.634, H24 2.042

Triple bond: C6#C12
Aromatic bonds: C1:C3, C1:C14, C3:C5, C5:C20, C13:C14, C13:C20

SMILES: C#CCC[C@@H](Cl)Oc1ccccc1

Atoms in the order of the SMILES: C12, C6, C16, C8, C11, Cl7, O2, C3, C5, C20, C13, C14, C1